Enthalpies of isomers (calculated, gas phase, 298.15 K):

C6H7F (±0.17 kcal/mol):

isomer: relative enthalpy (kcal/mol)
C#C/C(C)=C\CF: 0.0
C#C/C(C)=C/CF: 1.9

C11H18BN3O4S2 (±0.9 kcal/mol):

C[C@@]1(COc2ncns2)N[C@@H](OB(O)O)[C@@H]2CCC[C@@H]2S1: 0.0
Cc1cnc(S(=O)(=O)[C@@H]2CCSCCCN2B(O)O)cn1: 22.7
O=C(c1cccs1)N(O)[C@@H](CB(O)O)S[C@H]1CCNCN1: 56.0

C4H7N5O3 (±0.5 kcal/mol):

COc1c(NN)nnn1C(=O)O: 0.0
CC(=O)Oc1nnn(CNO)n1: 11.8

C4H5F4N (±0.19 kcal/mol):

FC(F)[C@@H]1C[N@@]1C(F)F: 0.0
FC(F)[C@@H]1C[N@]1C(F)F: 3.1

C10H11N5O2 (±0.7 kcal/mol):

CC(=O)NCCOc1ccnc2ncnnc12: 0.0
Cn1nnnc1C(=O)Oc1ccccc1CN: 5.4
C(=N/[C@@H]1CCc2[nH]cnc2C1)/Oc1ncon1: 13.8
C#Cc1c(O[C@@H](O)NN)cc(C)c2nn[nH]c12: 51.8
C=Cc1c[nH]c(COc2cc(NO)nnn2)c1: 64.8

C13H14F3NO2 (±0.8 kcal/mol):

O=C(Oc1cncc(C(F)(F)F)c1)C1CCCCC1: 0.0
C=Cc1c(C(F)(F)F)ccc(N(C)C)c1C(=O)OC: 27.4
O=C(Cn1cccc1)[C@@H]1[C@@H]2CC[C@H](OC(F)(F)F)[C@@H]21: 34.4

C7H8F6N2O2 (±0.3 kcal/mol):

O/N=C\[C@@H]1N[C@@H](C(F)F)[C@H](OC(F)(F)F)[C@H]1F: 0.0
O/N=C/[C@@H]1N[C@H](C(F)F)[C@@H](OC(F)(F)F)[C@H]1F: 0.4
O/N=C\[C@@H]1N[C@@H](C(F)F)[C@@H](OC(F)(F)F)[C@@H]1F: 0.7
O/N=C/[C@@H]1N[C@@H](C(F)F)[C@@H](OC(F)(F)F)[C@@H]1F: 1.0

C5H4F4N2O (±0.5 kcal/mol):

OCc1nc(C(F)(F)F)c(F)[nH]1: 0.0
Oc1cc(C(F)(F)C(F)F)[nH]n1: 9.3